# Calculated conformers of CO/C=C/[C@H]1C[C@@H]1CO (isolated molecules, atoms numbered as in the SMILES, hydrogens last, ±0.4 kJ/mol)

conformer: shape | relative energy (kJ/mol)
1: C1-O2-C3-C4 1°; C3-C4-C5-C6 -103°; C6-C7-C8-O9 -153°; C7-C8-O9-H21 53° | 0.00
2: C1-O2-C3-C4 0°; C3-C4-C5-C6 32°; C6-C7-C8-O9 -152°; C7-C8-O9-H21 52° | 0.31
3: C1-O2-C3-C4 1°; C3-C4-C5-C6 -102°; C6-C7-C8-O9 82°; C7-C8-O9-H21 -50° | 1.15
4: C1-O2-C3-C4 -1°; C3-C4-C5-C6 30°; C6-C7-C8-O9 76°; C7-C8-O9-H21 58° | 4.49
5: C1-O2-C3-C4 0°; C3-C4-C5-C6 -106°; C6-C7-C8-O9 -149°; C7-C8-O9-H21 -61° | 5.08